Calculated positions (Å) and forces (kcal/mol/Å, ±0.2), a distorted molecule. Atoms in the order of the SMILES, hydrogens last

# FC(F)(F)c1ccc([C@H]2O[C@H]2CCl)cc1

Energy above the relaxed shape: 8.0 kcal/mol

Positions:
F1 -1.408 0.949 -3.752
C2 -1.286 -0.347 -3.370
F3 -2.474 -0.922 -3.521
F4 -0.437 -0.871 -4.302
C5 -0.786 -0.456 -1.989
C6 0.541 -0.187 -1.734
C7 1.124 -0.240 -0.478
C8 0.286 -0.625 0.579
C9 0.792 -0.750 1.963
O10 2.136 -0.288 2.173
C11 1.063 0.431 2.813
C12 0.874 1.834 2.240
Cl13 -0.756 2.343 2.725
C14 -1.065 -0.938 0.322
C15 -1.557 -0.875 -0.936
H16 1.236 0.118 -2.582
H17 2.147 -0.083 -0.301
H18 0.540 -1.642 2.491
H19 0.975 0.334 3.865
H20 1.560 2.571 2.675
H21 0.902 1.866 1.179
H22 -1.688 -1.175 1.140
H23 -2.597 -1.066 -1.149

Forces:
F1 -4.5 -7.1 7.4
C2 5.6 14.2 -34.3
F3 -0.1 -1.4 -2.8
F4 -12.7 -1.8 19.3
C5 30.4 -6.7 5.7
C6 55.2 26.1 -43.6
C7 -50.0 -19.6 10.9
C8 -7.1 -3.9 -5.7
C9 10.2 25.1 -1.8
O10 -7.3 -5.6 13.3
C11 10.7 16.9 -48.8
C12 -0.8 -9.5 35.8
Cl13 -10.5 5.6 1.7
C14 40.0 9.2 19.4
C15 -42.7 4.0 -24.7
H16 -26.8 -10.7 23.1
H17 24.5 7.6 1.2
H18 -1.7 -13.9 4.9
H19 1.8 -1.7 18.9
H20 -1.6 -9.8 -4.0
H21 4.4 -3.5 -17.6
H22 -14.2 -8.7 15.8
H23 -2.8 -4.7 5.8